Computed conformers (gas phase, atoms numbered as in the SMILES, hydrogens last, ±0.4 kJ/mol):

**Cl[C@@H](O[C@H]1NCCCS1)[C@H]1CCNCO1**

conformer	shape	ΔE (kJ/mol)
1	Cl1-C2-O3-C4 -129°; C2-O3-C4-N5 66°; Cl1-C2-C10-C11 57°; O3 on C4 equatorial; C2 on C10 equatorial	0.0
2	Cl1-C2-O3-C4 -100°; C2-O3-C4-N5 55°; Cl1-C2-C10-C11 -61°; O3 on C4 equatorial; C2 on C10 equatorial	2.4
3	Cl1-C2-O3-C4 -102°; C2-O3-C4-N5 57°; Cl1-C2-C10-C11 176°; O3 on C4 equatorial; C2 on C10 equatorial	9.1
4	Cl1-C2-O3-C4 -69°; C2-O3-C4-N5 176°; Cl1-C2-C10-C11 -60°	14.5
5	Cl1-C2-O3-C4 -71°; C2-O3-C4-N5 168°; Cl1-C2-C10-C11 -57°	15.3

**C#CC/C=C/C=C/C=C\S**

conformer	shape	ΔE (kJ/mol)
1	C2-C3-C4-C5 0°; C4-C5-C6-C7 -180°; C6-C7-C8-C9 -180°; C8-C9-S10-H20 -179°	0.0
2	C2-C3-C4-C5 1°; C4-C5-C6-C7 -179°; C6-C7-C8-C9 -178°; C8-C9-S10-H20 6°	2.1
3	C2-C3-C4-C5 122°; C4-C5-C6-C7 179°; C6-C7-C8-C9 179°; C8-C9-S10-H20 -179°	2.5
4	C2-C3-C4-C5 -123°; C4-C5-C6-C7 -179°; C6-C7-C8-C9 -178°; C8-C9-S10-H20 4°	4.9
5	C2-C3-C4-C5 124°; C4-C5-C6-C7 -179°; C6-C7-C8-C9 -178°; C8-C9-S10-H20 3°	4.9

**C#CC/C=C/C=C\C=C/S**

conformer	shape	ΔE (kJ/mol)
1	C2-C3-C4-C5 -1°; C4-C5-C6-C7 179°; C6-C7-C8-C9 173°; C8-C9-S10-H20 -13°	0.0
2	C2-C3-C4-C5 122°; C4-C5-C6-C7 179°; C6-C7-C8-C9 -180°; C8-C9-S10-H20 180°	0.9
3	C2-C3-C4-C5 124°; C4-C5-C6-C7 -179°; C6-C7-C8-C9 -172°; C8-C9-S10-H20 13°	3.4
4	C2-C3-C4-C5 -3°; C4-C5-C6-C7 -178°; C6-C7-C8-C9 57°; C8-C9-S10-H20 2°	7.1
5	C2-C3-C4-C5 124°; C4-C5-C6-C7 -176°; C6-C7-C8-C9 56°; C8-C9-S10-H20 2°	8.4